Isomers, computed (gas phase, 298.15 K)

C3H5ClN2O3 (±0.4 kcal/mol)

isomer: relative enthalpy (kcal/mol)
- NC(=O)[C@@H](NCl)C(=O)O: 34.5
- NC(=O)N(CCl)C(=O)O: 0.0
- CC(=O)NN(Cl)C(=O)O: 59.7

C6H12N2S2 (±0.2 kcal/mol)

- N[C@@H]1CCN[C@@H]2CS[C@@]12S: 6.5
- N[C@@H]1CCN[C@@H]2CS[C@]12S: 0.0
- N[C@@H]1CCN[C@H]2CS[C@@]12S: 2.7
- N[C@@H]1CCN[C@H]2CS[C@]12S: 9.0